**Conformers, computed (isolated molecules, atoms numbered as in the SMILES, hydrogens last, ±0.4 kJ/mol)**

CC(=O)/C=N\CC(C)C

conformer  shape                                                   relative energy (kJ/mol)
1          C1-C2-C4-N5 160°; C4-N5-C6-C7 -161°; N5-C6-C7-C8 -174°  0.0
2          C1-C2-C4-N5 153°; C4-N5-C6-C7 95°; N5-C6-C7-C8 -175°    1.1
3          C1-C2-C4-N5 165°; C4-N5-C6-C7 -167°; N5-C6-C7-C8 -62°   1.3
4          C1-C2-C4-N5 -85°; C4-N5-C6-C7 -122°; N5-C6-C7-C8 62°    6.9
5          C1-C2-C4-N5 -82°; C4-N5-C6-C7 120°; N5-C6-C7-C8 -176°   7.0

O=C(N[C@@H]1C[C@@H]2CSCS[C@@H]2N1)N[C@@H]1CCCCC[C@H](F)O1

conformer  shape                                                                                                                                        relative energy (kJ/mol)
1          O1-C2-N3-C4 5°; C2-N3-C4-C5 176°; O1-C2-N13-C14 176°; C2-N13-C14-C15 -176°; hydrogen bond N3-H···O22 2.09 Å                                  0.0
2          O1-C2-N3-C4 3°; C2-N3-C4-C5 62°; O1-C2-N13-C14 151°; C2-N13-C14-C15 -165°; hydrogen bond N3-H···O22 2.07 Å; hydrogen bond N12-H···O1 2.27 Å  26.4
3          O1-C2-N3-C4 8°; C2-N3-C4-C5 -178°; O1-C2-N13-C14 16°; C2-N13-C14-C15 -163°                                                                   27.0
4          O1-C2-N3-C4 13°; C2-N3-C4-C5 -66°; O1-C2-N13-C14 15°; C2-N13-C14-C15 -166°; C5 on C6 equatorial; N12 on C11 axial                            27.6
5          O1-C2-N3-C4 17°; C2-N3-C4-C5 -166°; O1-C2-N13-C14 18°; C2-N13-C14-C15 -159°; C5 on C6 axial; N12 on C11 equatorial                           29.6